**Enthalpies of isomers of C8H14N4O4S, computed (gas phase, 298.15 K, from a machine-learned potential, ±3 kJ/mol)**

isomer: ΔH relative to the lowest isomer listed (kJ/mol)
- NS(=O)(=O)[C@@H]1C[C@@]2(/C=N/O)CN[C@H]2[C@H]1/C=N/O: 251
- CO[C@@H]1CCC[C@H](NS(=O)(=O)c2nnno2)C1: 155
- CS(=O)(=O)[C@@H]1CN[C@H](COc2nc(N)no2)C1: 10
- C=C[C@@H]1C[C@]2(C(N)=O)[C@@H](S(N)(=O)=O)NN[C@]12O: 0